# Computed enthalpies of isomers (gas phase, 298.15 K)

## C4H8O5S (±0.5 kcal/mol)

isomer,enthalpy above the lowest of these (kcal/mol)
CC(=O)OCOS(C)(=O)=O,7.9
CS(=O)(=O)OCCC(=O)O,0.0
COS(=O)(=O)OC[C@H]1CO1,50.8
COC(=O)COS(C)(=O)=O,13.7

## C16H29N7S (±0.3 kcal/mol)

isomer,enthalpy above the lowest of these (kcal/mol)
C[C@@H](CN)[C@H]1N[C@H]2NCSC[C@H]2[C@](NN)([C@H](C)c2cccnc2)N1,3.2
C[C@@H](CN)[C@H]1N[C@H]2NCSC[C@H]2[C@@](NN)([C@H](C)c2cccnc2)N1,0.0
C[C@H](CN)[C@@H]1N[C@H]2NCSC[C@@H]2[C@@](NN)([C@H](C)c2cccnc2)N1,0.9
C[C@H](CN)[C@H]1N[C@H]2NCSC[C@H]2[C@](NN)([C@H](C)c2cccnc2)N1,6.6

## C5H8OS (±0.17 kcal/mol)

isomer,enthalpy above the lowest of these (kcal/mol)
C=C[C@H]1O[C@H]1SC,0.6
C=C[C@H]1O[C@@H]1SC,0.0

## C12H13N3O2 (±0.7 kcal/mol)

isomer,enthalpy above the lowest of these (kcal/mol)
N#Cc1ccc([C@H](N)C(=O)NC[C@H]2CO2)cc1,54.6
COc1ccc(-c2cc(NC(C)=O)[nH]n2)cc1,35.8
N[C@H](C(=O)NCc1ccco1)c1ccncc1,41.6
CC(=O)Nc1ccc2c(NC(C)=O)c[nH]c2c1,3.8
COc1ccc(-c2cc(NC(C)=O)n[nH]2)cc1,35.6
CC(=O)Nc1cc2cccc(NC(C)=O)c2[nH]1,0.0
CN(C)c1ccc(-c2ccc([N+](=O)[O-])cc2)[nH]1,101.4
C#C[C@H](OC1CCC1)c1cc(C(N)=O)ncn1,87.4